# Conformers, calculated (gas phase, atoms numbered as in the SMILES, hydrogens last, ±0.4 kJ/mol)

## CC(C)(C)c1nccc2cccc(OC/C(F)=N\c3csnn3)c12

| conformer | shape | relative energy (kJ/mol) |
| --- | --- | --- |
| 1 | C1-C2-C5-N6 135°; C12-C13-O14-C15 4°; C13-O14-C15-C16 64°; O14-C15-C16-F17 -160°; C16-N18-C19-C20 -126° | 0.00 |
| 2 | C1-C2-C5-N6 138°; C12-C13-O14-C15 22°; C13-O14-C15-C16 136°; O14-C15-C16-F17 131°; C16-N18-C19-C20 139° | 4.49 |
| 3 | C1-C2-C5-N6 125°; C12-C13-O14-C15 6°; C13-O14-C15-C16 -75°; O14-C15-C16-F17 -29°; C16-N18-C19-C20 -149° | 8.47 |
| 4 | C1-C2-C5-N6 115°; C12-C13-O14-C15 1°; C13-O14-C15-C16 -73°; O14-C15-C16-F17 -27°; C16-N18-C19-C20 -153° | 8.82 |
| 5 | C1-C2-C5-N6 113°; C12-C13-O14-C15 -8°; C13-O14-C15-C16 -179°; O14-C15-C16-F17 110°; C16-N18-C19-C20 161° | 10.23 |

## CC(C)(C)c1nccc2nc(C#N)ccc12

| conformer | shape | relative energy (kJ/mol) |
| --- | --- | --- |
| 1 | C1-C2-C5-N6 0° | 0.00 |
| 2 | C1-C2-C5-N6 -164° | 12.82 |

## CC(C)(C)c1nccc2snc(/C=N/O)c12

| conformer | shape | relative energy (kJ/mol) |
| --- | --- | --- |
| 1 | C1-C2-C5-N6 121°; N11-C12-C13-N14 -40°; C13-N14-O15-H29 179° | 0.00 |
| 2 | C1-C2-C5-N6 -135°; N11-C12-C13-N14 -112°; C13-N14-O15-H29 -178° | 3.90 |

## CC(C)(C)c1ncccc1CC[C@@H]1CC[C@H](Oc2cnsn2)C1

| conformer | shape | relative energy (kJ/mol) |
| --- | --- | --- |
| 1 | C1-C2-C5-N6 -6°; C9-C10-C11-C12 76°; C10-C11-C12-C13 180°; C11-C12-C13-C14 -178°; C15-C16-O17-C18 172° | 0.00 |
| 2 | C1-C2-C5-N6 112°; C9-C10-C11-C12 76°; C10-C11-C12-C13 -176°; C11-C12-C13-C14 -62°; C15-C16-O17-C18 173° | 0.17 |
| 3 | C1-C2-C5-N6 -112°; C9-C10-C11-C12 -76°; C10-C11-C12-C13 -177°; C11-C12-C13-C14 -61°; C15-C16-O17-C18 171° | 0.45 |
| 4 | C1-C2-C5-N6 -5°; C9-C10-C11-C12 73°; C10-C11-C12-C13 -176°; C11-C12-C13-C14 -66°; C15-C16-O17-C18 166° | 3.96 |
| 5 | C1-C2-C5-N6 -8°; C9-C10-C11-C12 84°; C10-C11-C12-C13 -68°; C11-C12-C13-C14 -63°; C15-C16-O17-C18 167° | 7.93 |

## CC(C)(C)c1nccn1/C=N/c1cccc(OC(F)(F)F)c1

| conformer | shape | relative energy (kJ/mol) |
| --- | --- | --- |
| 1 | C1-C2-C5-N6 118°; C8-N9-C10-N11 -1°; C10-N11-C12-C13 139°; C15-C16-O17-C18 94°; C16-O17-C18-F19 62° | 0.00 |
| 2 | C1-C2-C5-N6 118°; C8-N9-C10-N11 -2°; C10-N11-C12-C13 138°; C15-C16-O17-C18 -160°; C16-O17-C18-F19 51° | 0.47 |
| 3 | C1-C2-C5-N6 -1°; C8-N9-C10-N11 3°; C10-N11-C12-C13 -136°; C15-C16-O17-C18 0°; C16-O17-C18-F19 61° | 1.26 |
| 4 | C1-C2-C5-N6 119°; C8-N9-C10-N11 -4°; C10-N11-C12-C13 -47°; C15-C16-O17-C18 -178°; C16-O17-C18-F19 60° | 1.28 |

## CC(C)(C)c1nccn1/C=N\c1cccc(OC(F)(F)F)c1

| conformer | shape | relative energy (kJ/mol) |
| --- | --- | --- |
| 1 | C1-C2-C5-N6 126°; C8-N9-C10-N11 -31°; C10-N11-C12-C13 123°; C15-C16-O17-C18 -104°; C16-O17-C18-F19 175° | 0.00 |
| 2 | C1-C2-C5-N6 7°; C8-N9-C10-N11 -33°; C10-N11-C12-C13 124°; C15-C16-O17-C18 -179°; C16-O17-C18-F19 -61° | 1.04 |